Geometry (computed, gas phase, Å, at the energy minimum)

22
C6H10N2O4
H -2.747 -0.105 0.083
C -0.352 2.089 -0.446
N 0.550 -0.135 -0.608
C 1.707 -0.690 -0.121
H 1.200 -2.787 -0.162
C -1.718 0.243 0.152
C 1.595 -2.046 0.532
H 0.940 -2.012 1.402
H 0.218 1.087 -2.263
O -1.407 -0.925 2.163
O 2.772 -0.108 -0.218
H -0.501 3.037 -0.954
H 0.053 2.271 0.549
O -1.672 1.527 -0.321
H 1.583 1.547 -1.218
N -1.428 0.194 1.669
O -1.268 1.238 2.266
H -1.155 -0.875 -1.554
H -0.758 -1.666 -0.019
H 2.591 -2.340 0.840
C -0.765 -0.719 -0.543
C 0.563 1.176 -1.229
SMILES: CC(=O)N1CCO[C@H]([N+](=O)[O-])C1

26
C12H9NO3S
H -0.937 0.680 -4.238
C 0.029 -1.147 -1.570
S 1.390 -1.336 -0.474
H -2.951 -0.720 -3.947
C 0.333 2.823 3.656
O 1.299 -2.622 0.154
C 0.105 -0.198 -2.585
C -2.172 -1.786 -2.258
C -0.979 -0.048 -3.441
O 2.581 -0.922 -1.147
C 0.948 -0.553 2.127
H -1.110 -2.685 -0.606
H 1.053 -1.601 2.365
O 0.223 2.636 4.845
H 1.000 0.396 -2.694
N 0.926 1.124 0.385
H 0.631 0.175 4.138
C 1.045 -0.131 0.805
H 0.246 3.837 3.229
C -2.113 -0.839 -3.276
C 0.697 2.042 1.322
C 0.587 1.742 2.678
H 0.598 3.065 0.979
C 0.717 0.417 3.088
H -3.051 -2.405 -2.143
C -1.096 -1.945 -1.394
SMILES: O=Cc1ccc(S(=O)(=O)c2ccccc2)nc1

27
C6H12NO7P
H -2.567 -0.926 -4.099
O 0.621 2.102 3.857
O 0.758 0.442 -2.201
O -1.186 0.306 -0.528
C -2.062 -0.255 -3.415
H 1.143 -0.464 3.528
H 2.219 1.844 -2.087
H -1.543 0.523 -3.970
O -1.111 -1.056 -2.694
H 2.215 0.676 -0.741
H -2.775 0.188 -2.723
H -1.168 -2.433 0.164
H 0.392 -3.250 0.318
C 1.598 1.288 -1.395
P -0.348 -0.407 -1.494
O 0.998 -0.534 1.456
H 0.988 1.966 -0.804
H -1.102 2.483 2.101
C -0.095 -2.280 0.258
C 0.414 1.419 2.870
H -0.690 1.108 1.124
C 0.147 -1.561 1.570
O 0.444 -1.623 -0.883
C 1.275 0.185 2.667
N -0.511 1.689 1.933
H 2.310 0.504 2.599
O -0.366 -1.934 2.589
SMILES: COP(=O)(OC)OCC(=O)OCC(N)=O